Computed positions (Å), relaxed molecules. Atoms in the order of the SMILES, hydrogens last

CC(=O)NCC(=O)[C@H](O)C(N)=O:

22
CC(=O)NCC(=O)[C@H](O)C(N)=O
C 0.585 -2.153 2.292
C 0.382 -0.684 2.027
O 1.158 0.172 2.418
N -0.753 -0.360 1.347
C -0.971 1.015 0.981
C -0.042 1.545 -0.091
O 0.189 2.727 -0.209
C 0.602 0.585 -1.096
O 1.484 1.297 -1.914
C -0.491 -0.119 -1.912
N -0.454 0.160 -3.222
O -1.313 -0.856 -1.387
H 0.022 -2.781 1.603
H 0.255 -2.370 3.306
H 1.644 -2.380 2.224
H -1.178 -1.050 0.749
H -0.852 1.659 1.847
H -1.989 1.116 0.605
H 1.133 -0.191 -0.541
H 1.411 2.220 -1.623
H 0.291 0.733 -3.575
H -1.113 -0.286 -3.832

Bonds of each atom but hydrogen, with their lengths:
C1: C2 1.506, H13 1.089, H14 1.088, H15 1.085
C2: C1 1.506, O3 1.220, N4 1.362
O3: C2 1.220
N4: C2 1.362, C5 1.439, H16 1.007
C5: N4 1.439, C6 1.514, H17 1.086, H18 1.090
C6: C5 1.514, O7 1.210, C8 1.532
O7: C6 1.210
C8: C6 1.532, O9 1.398, C10 1.535, H19 1.092
O9: C8 1.398, H20 0.971
C10: C8 1.535, N11 1.340, O12 1.222
N11: C10 1.340, H21 1.004, H22 1.003
O12: C10 1.222

Double bonds: C2=O3, C6=O7, C10=O12

C8 [C@H]: H19, O9, C10 anticlockwise seen from C6

O=C(/C=C/S)OCCl:

13
O=C(/C=C/S)OCCl
O 0.871 -1.329 0.033
C 0.143 -0.387 -0.135
C 0.255 0.932 0.498
C 1.262 1.153 1.352
S 1.614 2.609 2.220
O -0.927 -0.410 -0.984
C -1.163 -1.639 -1.615
Cl -2.165 -2.697 -0.597
H -0.485 1.679 0.251
H 1.962 0.351 1.551
H 0.591 3.330 1.744
H -1.724 -1.427 -2.516
H -0.234 -2.164 -1.807

Bonds of each atom but hydrogen, with their lengths:
O1: C2 1.202
C2: O1 1.202, C3 1.467, O6 1.366
C3: C2 1.467, C4 1.339, H9 1.080
C4: C3 1.339, S5 1.731, H10 1.083
S5: C4 1.731, H11 1.339
O6: C2 1.366, C7 1.402
C7: O6 1.402, Cl8 1.778, H12 1.082, H13 1.084
Cl8: C7 1.778

Double bonds: O1=C2, C3=C4

C3=C4 E: C2 and S5 on opposite sides